Computed forces (hartree/bohr, ±0.00018) and positions (bohr), distorted molecules. Atoms in the order of the SMILES, hydrogens last

# CP(C)C/N=C/c1ccc(N)cc1

Energy above the relaxed shape: 0.0238 hartree

C1: force (-0.0089, -0.0098, -0.0057); at (-3.026, -2.572, -6.320)
P2: force (-0.0197, 0.0036, 0.0119); at (-1.912, -5.343, -4.547)
C3: force (0.0100, 0.0130, 0.0659); at (1.375, -4.541, -4.202)
C4: force (-0.0539, 0.0096, -0.0093); at (-3.094, -4.390, -1.336)
N5: force (-0.0443, -0.0231, -0.0657); at (-2.464, -1.846, -0.451)
C6: force (0.0599, -0.0005, 0.0797); at (-0.847, -1.741, 1.184)
C7: force (0.0097, 0.0017, -0.0035); at (0.127, 0.674, 2.204)
C8: force (-0.0317, -0.0122, -0.0345); at (-0.486, 3.008, 1.166)
C9: force (0.0065, -0.0043, 0.0095); at (0.486, 5.249, 2.002)
C10: force (0.0100, -0.0126, 0.0096); at (2.196, 5.244, 4.000)
N11: force (0.0037, -0.0047, 0.0102); at (3.308, 7.487, 4.792)
C12: force (-0.0146, 0.0224, -0.0244); at (2.924, 2.908, 5.099)
C13: force (0.0104, -0.0477, 0.0296); at (1.922, 0.715, 4.112)
H14: force (0.0017, 0.0013, -0.0016); at (-2.247, -2.655, -8.220)
H15: force (0.0083, 0.0011, 0.0027); at (-5.099, -2.675, -6.516)
H16: force (0.0012, 0.0064, 0.0027); at (-2.492, -0.832, -5.408)
H17: force (-0.0158, 0.0152, -0.0220); at (2.357, -5.811, -2.743)
H18: force (-0.0016, -0.0191, -0.0098); at (1.628, -2.544, -3.491)
H19: force (0.0206, -0.0035, -0.0346); at (2.273, -4.772, -5.924)
H20: force (0.0128, -0.0092, 0.0120); at (-2.613, -5.855, -0.023)
H21: force (0.0358, 0.0023, -0.0076); at (-5.295, -4.507, -1.355)
H22: force (-0.0066, 0.0187, -0.0152); at (-0.067, -3.490, 2.208)
H23: force (0.0121, 0.0025, 0.0162); at (-1.832, 2.979, -0.460)
H24: force (-0.0030, 0.0105, -0.0053); at (-0.040, 6.983, 1.129)
H25: force (-0.0007, 0.0053, 0.0014); at (2.232, 9.007, 4.452)
H26: force (-0.0019, 0.0040, -0.0072); at (3.915, 7.411, 6.611)
H27: force (0.0093, -0.0023, 0.0112); at (4.287, 2.902, 6.568)
H28: force (-0.0094, 0.0313, -0.0162); at (2.523, -1.175, 5.013)

# CC(=O)O/C(C)=C/Cc1ccccc1

Energy above the relaxed shape: 0.1371 hartree

C1: force (-0.0002, 0.0001, -0.0001); at (2.508, -8.170, -0.932)
C2: force (0.0011, -0.0004, -0.0005); at (1.530, -5.539, -1.293)
O3: force (-0.0004, -0.0004, 0.0001); at (2.595, -3.863, -2.395)
O4: force (0.0014, 0.0011, -0.0005); at (-0.766, -5.270, -0.190)
C5: force (0.0002, -0.0013, 0.0008); at (-1.898, -2.878, -0.483)
C6: force (-0.0002, 0.0000, 0.0001); at (-3.131, -2.539, -2.987)
C7: force (-0.0173, -0.0296, 0.0010); at (-1.779, -1.301, 1.469)
C8: force (-0.0630, -0.0903, -0.0141); at (-2.834, 1.320, 1.535)
C9: force (-0.0444, 0.2259, 0.1485); at (-0.729, 2.651, 0.947)
C10: force (0.0206, -0.0302, -0.0323); at (-1.032, 5.576, 2.704)
C11: force (-0.0377, -0.0228, 0.0133); at (0.780, 7.465, 2.498)
C12: force (0.0203, -0.0222, -0.0256); at (2.863, 7.123, 0.933)
C13: force (0.0089, 0.0419, 0.0158); at (3.118, 4.880, -0.414)
C14: force (0.0836, -0.0701, -0.0903); at (1.302, 2.991, -0.203)
H15: force (0.0000, -0.0002, 0.0000); at (1.211, -9.509, -1.797)
H16: force (0.0002, -0.0001, 0.0000); at (4.362, -8.329, -1.786)
H17: force (0.0000, -0.0001, 0.0001); at (2.605, -8.603, 1.075)
H18: force (-0.0001, 0.0001, -0.0002); at (-4.065, -0.717, -3.128)
H19: force (-0.0004, -0.0003, -0.0001); at (-4.525, -4.023, -3.293)
H20: force (-0.0001, 0.0002, 0.0001); at (-1.720, -2.665, -4.481)
H21: force (0.0001, 0.0013, 0.0001); at (-0.730, -1.926, 3.112)
H22: force (-0.0067, -0.0041, 0.0011); at (-4.186, 1.589, 0.001)
H23: force (0.0117, 0.0106, 0.0001); at (-3.880, 1.599, 3.290)
H24: force (-0.0019, -0.0036, 0.0000); at (-2.648, 5.848, 3.931)
H25: force (-0.0006, 0.0006, 0.0011); at (0.571, 9.197, 3.563)
H26: force (0.0007, -0.0004, -0.0005); at (4.280, 8.584, 0.772)
H27: force (-0.0021, -0.0016, 0.0006); at (4.738, 4.591, -1.624)
H28: force (0.0261, -0.0045, -0.0188); at (1.535, 1.238, -1.233)

# NC(=O)[C@H]1C[C@H]1/C=C/c1ccc(F)cc1

Energy above the relaxed shape: 0.0107 hartree

N1: force (0.0001, 0.0003, 0.0000); at (5.210, -2.943, -5.249)
C2: force (-0.0006, -0.0004, -0.0008); at (4.526, -3.245, -2.786)
O3: force (0.0004, 0.0004, 0.0005); at (5.588, -2.128, -1.079)
C4: force (0.0001, 0.0002, 0.0004); at (2.411, -5.055, -2.368)
C5: force (-0.0006, -0.0001, -0.0005); at (2.018, -6.046, 0.256)
C6: force (0.0005, -0.0001, -0.0001); at (0.149, -4.188, -0.779)
C7: force (0.0004, -0.0003, -0.0001); at (0.015, -1.597, 0.217)
C8: force (-0.0037, -0.0011, -0.0002); at (-2.145, -0.286, 0.333)
C9: force (0.0321, 0.0037, -0.0008); at (-2.430, 2.294, 1.301)
C10: force (0.0057, 0.0027, 0.0006); at (-4.852, 3.230, 1.777)
C11: force (-0.0003, 0.0008, 0.0004); at (-5.228, 5.655, 2.716)
C12: force (0.0009, -0.0050, -0.0022); at (-3.135, 7.147, 3.164)
F13: force (0.0010, -0.0007, -0.0002); at (-3.470, 9.500, 4.064)
C14: force (0.0211, -0.0250, -0.0108); at (-0.702, 6.307, 2.699)
C15: force (-0.1255, 0.0467, 0.0269); at (-0.211, 3.828, 1.732)
H16: force (0.0001, -0.0001, 0.0001); at (4.105, -3.587, -6.645)
H17: force (-0.0001, -0.0002, 0.0001); at (6.461, -1.572, -5.643)
H18: force (0.0000, -0.0001, -0.0002); at (1.962, -6.290, -3.931)
H19: force (0.0003, 0.0002, 0.0002); at (3.329, -5.336, 1.649)
H20: force (0.0001, 0.0000, 0.0001); at (1.438, -7.990, 0.456)
H21: force (-0.0001, 0.0000, 0.0001); at (-1.634, -4.961, -1.415)
H22: force (-0.0001, -0.0003, 0.0000); at (1.776, -0.790, 0.875)
H23: force (0.0001, -0.0006, -0.0002); at (-3.876, -1.184, -0.307)
H24: force (0.0006, -0.0005, -0.0002); at (-6.470, 2.034, 1.417)
H25: force (0.0002, -0.0001, -0.0001); at (-7.097, 6.383, 3.095)
H26: force (-0.0011, 0.0028, 0.0012); at (0.880, 7.545, 3.054)
H27: force (0.0684, -0.0232, -0.0142); at (1.533, 3.228, 1.371)

# CC#CC/C=C\F

Energy above the relaxed shape: 0.2434 hartree

C1: force (0.1207, -0.0928, -0.0550); at (-0.048, -0.856, 5.903)
C2: force (-0.0364, 0.0123, -0.0851); at (0.442, 0.068, 3.434)
C3: force (0.0301, 0.0243, 0.0274); at (0.274, 0.530, 1.134)
C4: force (-0.5089, -0.3641, -0.0342); at (0.688, 2.070, -1.227)
C5: force (0.0355, 0.0033, 0.0320); at (0.755, -0.406, -3.613)
C6: force (-0.0095, 0.1276, 0.1008); at (-0.781, -1.019, -5.578)
F7: force (0.0261, -0.0425, -0.0112); at (-2.754, 0.871, -5.853)
H8: force (-0.0856, 0.0141, 0.0373); at (-1.705, -0.621, 6.683)
H9: force (-0.0183, 0.0698, 0.0255); at (0.502, -3.260, 5.545)
H10: force (0.0070, -0.0054, 0.0366); at (1.528, 0.065, 6.757)
H11: force (0.3879, 0.2874, -0.0110); at (1.919, 2.929, -1.230)
H12: force (0.0829, 0.0044, 0.0068); at (-1.675, 2.694, -1.621)
H13: force (-0.0289, 0.0138, -0.0198); at (2.418, -1.652, -2.999)
H14: force (-0.0026, -0.0521, -0.0501); at (-0.689, -2.382, -6.868)

# O=C(O)C[C@@H]1CC[C@@H](c2ccc(F)cc2)CC1

Energy above the relaxed shape: 0.1453 hartree

O1: force (0.0949, 0.0225, -0.0928); at (2.970, -5.066, 6.436)
C2: force (-0.2465, -0.0567, 0.2354); at (5.130, -4.698, 4.453)
O3: force (0.1294, -0.0803, -0.0462); at (6.512, -6.484, 4.610)
C4: force (0.0352, 0.0832, -0.0837); at (4.946, -2.566, 3.163)
C5: force (-0.0091, -0.0048, 0.0087); at (2.620, -0.884, 3.018)
C6: force (0.0002, -0.0027, -0.0015); at (0.415, -2.204, 1.658)
C7: force (-0.0002, 0.0010, 0.0003); at (0.455, -1.686, -1.177)
C8: force (-0.0001, 0.0000, -0.0007); at (0.153, 1.162, -1.798)
C9: force (0.0001, 0.0001, -0.0004); at (-2.464, 1.846, -2.701)
C10: force (-0.0003, 0.0001, 0.0003); at (-4.596, 1.444, -1.195)
C11: force (0.0000, 0.0000, -0.0006); at (-7.002, 2.070, -2.036)
C12: force (0.0000, 0.0000, 0.0005); at (-7.261, 3.116, -4.419)
F13: force (0.0000, 0.0000, 0.0000); at (-9.584, 3.729, -5.246)
C14: force (-0.0006, 0.0002, -0.0003); at (-5.209, 3.551, -5.969)
C15: force (0.0006, -0.0004, 0.0005); at (-2.817, 2.906, -5.087)
C16: force (-0.0002, -0.0010, 0.0001); at (0.969, 2.784, 0.469)
C17: force (0.0036, -0.0013, -0.0003); at (3.291, 1.621, 1.707)
H18: force (-0.0200, 0.0150, 0.0049); at (6.202, -7.805, 5.831)
H19: force (0.0051, 0.0160, -0.0182); at (5.476, -3.276, 1.300)
H20: force (0.0048, 0.0102, -0.0074); at (6.579, -1.500, 3.848)
H21: force (0.0013, -0.0022, -0.0007); at (2.022, -0.479, 4.949)
H22: force (0.0006, 0.0000, 0.0005); at (-1.368, -1.551, 2.458)
H23: force (0.0003, 0.0011, 0.0017); at (0.477, -4.233, 2.017)
H24: force (0.0001, 0.0000, 0.0001); at (-1.017, -2.768, -2.129)
H25: force (0.0002, 0.0000, -0.0004); at (2.253, -2.350, -1.948)
H26: force (0.0000, 0.0002, 0.0000); at (1.446, 1.598, -3.348)
H27: force (0.0001, -0.0001, 0.0001); at (-4.391, 0.629, 0.668)
H28: force (0.0000, 0.0000, 0.0000); at (-8.656, 1.761, -0.881)
H29: force (0.0000, 0.0000, 0.0001); at (-5.487, 4.373, -7.816)
H30: force (0.0002, 0.0001, -0.0002); at (-1.193, 3.231, -6.286)
H31: force (0.0002, -0.0003, 0.0004); at (1.339, 4.710, -0.167)
H32: force (0.0000, 0.0000, 0.0000); at (-0.566, 2.901, 1.846)
H33: force (-0.0001, -0.0001, 0.0000); at (4.141, 2.915, 3.068)
H34: force (0.0001, 0.0004, -0.0004); at (4.716, 1.286, 0.245)

# COC=C=COc1ccccc1

Energy above the relaxed shape: 0.1461 hartree

C1: force (-0.0318, -0.0246, 0.1403); at (-5.282, 1.220, 1.533)
O2: force (-0.0222, -0.0139, 0.0274); at (-4.087, 3.491, 2.102)
C3: force (0.0200, 0.0732, 0.0274); at (-2.249, 3.890, 0.498)
C4: force (0.0327, -0.0761, -0.1253); at (-1.797, 2.847, -1.576)
C5: force (-0.0799, 0.1061, 0.1064); at (-1.127, 1.698, -3.832)
O6: force (0.0572, -0.0792, -0.0385); at (0.290, -0.178, -4.052)
C7: force (-0.0914, -0.1178, 0.0174); at (1.628, -0.909, -2.017)
C8: force (0.1495, 0.1176, 0.0378); at (3.629, 0.139, -1.281)
C9: force (-0.1047, -0.0640, -0.0400); at (5.101, -0.572, 0.920)
C10: force (0.1493, 0.0342, 0.0840); at (4.091, -2.686, 2.124)
C11: force (-0.0206, -0.0865, 0.1179); at (2.161, -3.994, 1.224)
C12: force (-0.0984, 0.0764, -0.1663); at (0.815, -3.208, -0.569)
H13: force (0.0370, 0.0218, -0.0483); at (-6.703, 0.677, 3.383)
H14: force (-0.0463, 0.0056, -0.0737); at (-6.459, 1.304, 0.087)
H15: force (0.0226, -0.0141, -0.0105); at (-4.095, -0.379, 1.570)
H16: force (0.0050, 0.0048, 0.0128); at (-1.247, 5.622, 0.865)
H17: force (-0.0116, 0.0070, -0.0384); at (-2.117, 2.310, -5.396)
H18: force (-0.0149, -0.0287, 0.0062); at (4.356, 1.959, -2.198)
H19: force (0.0571, 0.0360, 0.0215); at (6.623, 0.389, 1.467)
H20: force (-0.0471, 0.0208, -0.0565); at (5.399, -3.453, 4.019)
H21: force (0.0128, -0.0026, -0.0204); at (1.292, -5.331, 2.604)
H22: force (0.0254, 0.0043, 0.0188); at (-1.004, -4.023, -1.359)